Geometry and vibrations, computed (isolated molecules, Å, at the energy minimum)

CP(C)CC(=N)OCc1ccc(Cl)cc1, C11H15ClNOP

30
CP(C)CC(=N)OCc1ccc(Cl)cc1 C11H15ClNOP
C -3.340 -2.321 0.701
P -2.417 -0.746 0.886
C -0.709 -1.405 1.004
C -2.406 -0.224 -0.897
C -1.394 0.865 -1.090
N -1.402 2.026 -0.575
O -0.378 0.446 -1.873
C 0.770 1.313 -1.943
C 1.675 1.065 -0.772
C 1.670 1.910 0.336
C 2.470 1.636 1.440
C 3.273 0.504 1.429
Cl 4.266 0.151 2.803
C 3.298 -0.351 0.335
C 2.497 -0.061 -0.761
H -3.343 -2.845 1.656
H -2.898 -2.968 -0.058
H -4.375 -2.112 0.432
H 0.008 -0.584 0.989
H -0.478 -2.093 0.189
H -0.601 -1.927 1.955
H -3.401 0.150 -1.142
H -2.173 -1.067 -1.548
H -2.237 2.143 -0.009
H 0.443 2.348 -1.984
H 1.258 1.037 -2.875
H 1.019 2.772 0.338
H 2.468 2.286 2.303
H 3.935 -1.223 0.347
H 2.505 -0.724 -1.617

Harmonic vibrations (cm^-1): 23, 35, 36, 55, 84, 108, 134, 195, 202, 215, 231, 238, 266, 283, 309, 335, 380, 412, 420, 454, 537, 596, 642, 664, 671, 693, 729, 739, 764, 801, 821, 838, 843, 850, 864, 874, 906, 951, 966, 968, 985, 1012, 1022, 1038, 1104, 1118, 1125, 1148, 1196, 1212, 1242, 1282, 1316, 1318, 1332, 1346, 1371, 1422, 1440, 1460, 1466, 1470, 1476, 1480, 1499, 1532, 1623, 1647, 1694, 3023, 3026, 3053, 3088, 3113, 3114, 3114, 3124, 3125, 3149, 3179, 3202, 3211, 3216, 3509
Zero-point energy: 633 kJ/mol
Entropy at 298.15 K (vibrations below 60 cm^-1 counted as 60): 538.6 J/(mol K)
Rotational constants (GHz): 0.732, 0.265, 0.222

CS[C@H](C[C@@H]1CO1)OC(C)=O, C7H12O3S

23
CS[C@H](C[C@@H]1CO1)OC(C)=O C7H12O3S
C -2.471 -0.103 1.913
S -1.156 1.054 2.342
C -0.055 0.840 0.941
C -0.681 1.156 -0.408
C 0.306 1.030 -1.534
C -0.124 0.657 -2.879
O 0.527 -0.295 -2.033
O 0.424 -0.512 0.918
C 1.744 -0.678 0.668
C 2.070 -2.132 0.539
O 2.522 0.233 0.551
H -3.090 0.269 1.100
H -3.085 -0.209 2.803
H -2.047 -1.070 1.657
H 0.785 1.506 1.136
H -1.514 0.479 -0.598
H -1.068 2.176 -0.374
H 1.220 1.606 -1.434
H -1.173 0.459 -3.060
H 0.455 0.979 -3.734
H 1.641 -2.690 1.367
H 1.623 -2.496 -0.385
H 3.146 -2.261 0.503

Harmonic vibrations (cm^-1): 63, 66, 68, 70, 99, 114, 143, 167, 212, 239, 245, 348, 365, 436, 473, 507, 602, 633, 730, 784, 836, 860, 882, 948, 962, 978, 990, 1014, 1040, 1072, 1084, 1103, 1140, 1163, 1177, 1251, 1266, 1281, 1298, 1340, 1357, 1378, 1409, 1457, 1466, 1481, 1482, 1487, 1496, 1535, 1801, 3052, 3054, 3065, 3092, 3111, 3112, 3144, 3145, 3147, 3153, 3182, 3207
Zero-point energy: 490 kJ/mol
Entropy at 298.15 K (vibrations below 60 cm^-1 counted as 60): 478.5 J/(mol K)
Rotational constants (GHz): 1.142, 0.759, 0.556